Calculated reaction enthalpies from bond strengths (isolated molecules, 298.15 K, bond dissociation enthalpies in kJ/mol, ±2 kJ/mol)

FC(F)(F)c1ccc(Br)cn1 + methane, C → Cc1ccc(C(F)(F)F)nc1 + hydrogen bromide, Br
Broken: C-Br in FC(F)(F)c1ccc(Br)cn1 342.0, C-H in methane, C 438.0
Formed: C-C in Cc1ccc(C(F)(F)F)nc1 439.3, Br-H in hydrogen bromide, Br 364.7
ΔH = 780.0 - 804.0 = -24.0 kJ/mol

CC(C)(C)CC(=O)C(=O)CS(C)(=O)=O + chlorine, ClCl → CC(C)(C)C(Cl)C(=O)C(=O)CS(C)(=O)=O + hydrogen chloride, Cl
Broken: C-H in CC(C)(C)CC(=O)C(=O)CS(C)(=O)=O 381.3, Cl-Cl in chlorine, ClCl 242.0
Formed: C-Cl in CC(C)(C)C(Cl)C(=O)C(=O)CS(C)(=O)=O 299.9, H-Cl in hydrogen chloride, Cl 431.1
ΔH = 623.3 - 731.0 = -107.7 kJ/mol

COC1CN(C)CCO1 + hydrogen fluoride, F → COC1CN(F)CCO1 + methane, C
Broken: N-C in COC1CN(C)CCO1 335.9, F-H in hydrogen fluoride, F 570.3
Formed: N-F in COC1CN(F)CCO1 294.9, C-H in methane, C 438.0
ΔH = 906.2 - 732.9 = 173.3 kJ/mol

O=CCNc1cccc(C=O)c1 + hydrogen sulfide, S → O=Cc1cccc(NCS)c1 + formaldehyde, C=O
Broken: C-C in O=CCNc1cccc(C=O)c1 313.3, S-H in hydrogen sulfide, S 380.5
Formed: C-S in O=Cc1cccc(NCS)c1 281.1, C-H in formaldehyde, C=O 368.5
ΔH = 693.8 - 649.6 = 44.2 kJ/mol